## Conformers of C=C(C)c1cccc(/C=C/[N+](=O)[O-])c1, computed (gas phase, atoms numbered as in the SMILES, hydrogens last, machine-learned potential, ±0.1 kcal/mol)

conformer: shape, relative energy (kcal/mol)
- 1: C1-C2-C4-C5 153°; C7-C8-C9-C10 -6°; C9-C10-N11-O12 0°, 0.00
- 2: C1-C2-C4-C5 -27°; C7-C8-C9-C10 177°; C9-C10-N11-O12 0°, 0.00
- 3: C1-C2-C4-C5 27°; C7-C8-C9-C10 -7°; C9-C10-N11-O12 0°, 0.05
- 4: C1-C2-C4-C5 -150°; C7-C8-C9-C10 -177°; C9-C10-N11-O12 0°, 0.07